Isomers, computed (isolated molecules, 298.15 K)

C8H13BO2 (±0.9 kJ/mol)

isomer: ΔH relative to the lowest isomer listed (kJ/mol)
C#CC[C@@H]1CC[C@H](B(O)O)C1: 0.0
C#CC[C@@H]1CC[C@@H](B(O)O)C1: 0.2

C10H16O (±0.9 kJ/mol)

C[C@@H]1CCC(=O)[C@H](C2CC2)C1: 0.0
C[C@@H]1CCC(=O)[C@@H](C2CC2)C1: 2.9

C9H13NO (±0.9 kJ/mol)

C#C/C=C\N[C@@H](C=C)COC: 0.0
C#C/C=C/N[C@@H](C=C)COC: 6.7

C5H9ClO (±1.4 kJ/mol)

C=CC[C@@H](Cl)CO: 24.3
C=C(C)C[C@@H](O)Cl: 0.0

C10H18O2 (±2 kJ/mol)

C=CC[C@@H](CC(C)C)OC(C)=O: 41.3
C=CC[C@@H](CC(C)(C)C)C(=O)O: 17.2
C1CC[C@@H]2COCOCC[C@H]2C1: 89.5
COC(=O)[C@@H]1CC[C@H](C(C)C)C1: 0.0
CC(C)(C)/C=C/[C@@H](C=O)CCO: 116.4

C11H15NS (±1 kJ/mol)

C/N=C(\CCc1ccccc1)SC: 0.0
C/N=C(/CCc1ccccc1)SC: 3.5

C15H20BrN5S (±1.3 kJ/mol)

CN(C)c1cnncc1CC[C@@H](Br)[C@H]1CNc2nscc2C1: 0.0
CN(C)c1cnncc1CC[C@@H](Br)[C@@H]1CNc2nscc2C1: 9.3

C15H23NO6 (±1.3 kJ/mol)

O=C(O)[C@@H]1CCC[C@H](/C=N/O)[C@H](C(=O)OC2CCOCC2)C1: 6.7
O=C(O)[C@@H]1CCC[C@@H](/C=N/O)[C@@H](C(=O)OC2CCOCC2)C1: 6.7
O=C(O)[C@@H]1CCC[C@H](/C=N/O)[C@@H](C(=O)OC2CCOCC2)C1: 0.0
O=C(O)[C@@H]1CCC[C@@H](/C=N/O)[C@H](C(=O)OC2CCOCC2)C1: 6.1